## Tautomers (computed, gas phase, 298.15 K, ±1.7 kJ/mol)

tautomer A	tautomer B	ΔH (A to B) (kJ/mol)	ΔG (A to B) (kJ/mol)	B at equilibrium (%)
COOC(O)=CC#N	COOC(=O)CC#N	-59.6	-58.8	>99
COOC(O)=CC(=O)OC	COOC(=O)CC(=O)OC	-34.0	-38.4	>99
COOC(=O)C=C(O)OC	COOC(=O)CC(=O)OC	-39.5	-44.0	>99
COOC(O)=CC(C)C	COOC(=O)CC(C)C	-95.0	-92.1	>99
COOC(O)=CC(F)(F)F	COOC(=O)CC(F)(F)F	-89.4	-89.6	>99
COOC(O)=CC(F)F	COOC(=O)CC(F)F	-91.9	-90.1	>99
COOC(O)=CC1CCC1	COOC(=O)CC1CCC1	-96.7	-94.0	>99
COOC(=O)C=CO	COOC(=O)CC=O	13.1	7.2	5
COOC(O)=CC=O	COOC(=O)CC=O	-21.5	-27.5	>99
COOC(O)=CCCO	COOC(=O)CCCO	-86.4	-86.6	>99